## (NaCl)2 clusters by shape (±1.7 kJ/mol), computed

shape: flat ring, chain
neighbours per atom: 2.0, 1.5
length × width × height (Å): 3.0 × 2.5 × 0.0, 7.4 × 0.1 × 0.0
energy above the lowest (kJ/mol): 0, 109

Lowest (Å):
4
Na2Cl2
Na      0.619     -0.283     -0.949
Cl      0.801      1.153      1.125
Cl     -1.683      0.315     -1.795
Na     -1.502      1.749      0.276